# Geometry (computed, gas phase, Å, at the energy minimum)

## NC(=O)[C@H]1C[C@H](NCc2ccncc2)CC[C@@H]2CC[C@]2([N+](=O)[O-])C1, C17H24N4O3

Rotational constants (GHz): 0.473, 0.133, 0.120

48
NC(=O)[C@H]1C[C@H](NCc2ccncc2)CC[C@@H]2CC[C@]2([N+](=O)[O-])C1
C 0.3011 2.7346 -0.2443
C 0.9244 -3.8409 -1.6578
H -1.7518 2.3909 -0.8187
C -1.7250 4.0415 0.6260
C 1.1581 0.3802 1.3720
H 3.2627 -4.2871 -4.6076
H -0.3999 0.0376 -0.0712
N -0.2958 -1.9937 1.7768
H 2.4519 -2.0142 -4.0432
C 0.0497 0.3644 2.4229
H 0.8419 2.9809 0.6725
N 1.2666 -0.9917 -0.6392
C 1.2825 -2.6987 -2.3704
C -2.5898 3.2707 1.6378
H 2.2776 -0.9040 -0.6672
C -0.8776 1.5913 2.4811
C 1.4284 -5.0708 -2.0533
H -0.8783 -2.8125 1.8058
H -0.9300 4.6118 1.1058
C -1.7879 1.9912 1.3184
O -3.6966 0.7309 1.7445
H 0.3472 -1.8865 1.0006
C 0.7704 -1.3440 -1.9678
H 1.9751 1.6460 -1.0352
H -1.5339 1.4471 3.3404
N -2.7398 0.8562 1.0067
H 0.2588 -3.7727 -0.8081
H 0.5483 0.3779 3.3982
H -2.2486 4.6880 -0.0731
C 0.6724 0.2276 -0.0767
C 0.8997 1.4935 -0.8956
H -0.2648 2.4721 2.6908
N 2.2551 -5.2376 -3.0922
C -0.7597 -0.9358 2.4885
H 1.1575 -5.9699 -1.5152
H 1.0410 -0.6162 -2.7403
H 1.8435 -0.4395 1.5957
H -0.3207 -1.3632 -1.9075
C 2.5943 -4.1407 -3.7687
C -1.1879 2.7058 0.0607
H 1.7400 1.2959 1.4906
H 0.4584 3.5868 -0.9107
C 2.1396 -2.8638 -3.4504
O -2.5060 0.1414 0.0369
H 0.4610 1.3692 -1.8881
H -2.5586 3.5883 2.6770
O -1.7276 -1.0146 3.2239
H -3.6269 3.1764 1.3291

## NC(=O)[C@H]1C[C@@H](NCc2ccncc2)CC[C@H]2CC[C@]2([N+](=O)[O-])C1, C17H24N4O3

Rotational constants (GHz): 0.348, 0.167, 0.148

48
NC(=O)[C@H]1C[C@@H](NCc2ccncc2)CC[C@H]2CC[C@]2([N+](=O)[O-])C1
H 0.8409 2.0510 -3.8127
N 1.4269 1.1937 -2.0286
H -1.4157 -1.9999 -5.0786
H 0.7630 1.2030 2.7866
H -0.2402 -1.4082 0.5553
O 2.1946 -1.9123 3.7878
H -0.0704 2.6094 -2.4277
N -2.7250 -1.1883 -3.7169
H 2.7177 -2.0467 0.8675
C 2.1805 -0.2790 -0.2456
C -0.5398 -0.2800 -4.1353
C 0.6161 -1.7182 1.1527
C 0.3687 1.5064 0.1275
H 0.3878 -0.3520 -4.6895
C -0.7365 0.7386 -3.2054
H 2.6350 0.3286 0.5361
H 1.7108 -2.3687 -0.5297
H -1.2866 0.2574 0.7355
C -0.0395 0.5248 2.4971
C -0.6519 1.0245 1.1831
C -2.9076 -0.2088 -2.8284
O 2.6291 0.0225 2.9368
H -0.5094 -3.6438 1.4345
C 1.8611 -1.6731 0.3007
H -0.1574 2.2368 -0.4852
C -1.5502 -1.2061 -4.3548
H -2.1764 1.5222 -1.7932
H -1.9478 3.8335 2.5314
C -1.9579 0.7670 -2.5391
H -3.8620 -0.2022 -2.3176
H -1.4008 -1.8053 2.8608
C 0.5111 -0.9001 2.4776
C 0.9772 0.4727 -0.8327
N 1.8831 -0.9252 3.1404
H -0.8006 0.5558 3.2804
C -0.3523 -2.0498 3.0294
H 2.0013 0.5673 -2.5782
H -0.1939 -2.3228 4.0677
H 2.9408 -0.3875 -1.0218
C -1.6149 2.1889 1.3892
C 0.3637 1.7232 -2.8894
O -2.5283 2.3907 0.6079
H -0.5936 2.8910 3.0507
H 0.1943 -0.2515 -1.0996
H 1.1827 2.0439 0.6203
N -1.3791 3.0114 2.4421
C 0.1971 -2.9831 1.9298
H 1.0540 -3.5518 2.2808